# Tautomers, calculated (isolated molecules, 298.15 K, from a machine-learned potential, ±0.5 kcal/mol)

tautomer A,tautomer B,ΔH (A to B) (kcal/mol),ΔG (A to B) (kcal/mol),B at equilibrium (%)
CC(=O)OC1COC(C(C)C)C1,C=C(O)OC1COC(C(C)C)C1,26.9,27.5,<1
CC(=O)OC1COC(C=O)C1,C=C(O)OC1COC(=CO)C1,31.6,32.0,<1
CC(=O)OC1COC(C=O)C1,CC(=O)OC1COC(=CO)C1,5.3,5.1,<1
CC(=O)OC1COC(C=O)C1,C=C(O)OC1COC(C=O)C1,29.1,28.9,<1
CC(=O)OC1COC(C=[N+]=[N-])C1,C=C(O)OC1COC(C=[N+]=[N-])C1,25.9,27.8,<1